# Acidities (calculated, isolated molecules, 298.15 K, machine-learned potential, ±0.6 kcal/mol)

## CC(=O)NC1CCC(C(F)(F)F)CC1C(F)(F)F

ion formed	atom	deprotonation enthalpy (kcal/mol)
CC(=O)[N-]C1CCC(C(F)(F)F)CC1C(F)(F)F	N	346.7
[CH2-]C(=O)NC1CCC(C(F)(F)F)CC1C(F)(F)F	C	367.2

## CSCNCCN

ion formed	atom	deprotonation enthalpy (kcal/mol)
CSCNCC[NH-]	N	386.8

## C#CCCC(=O)OP(=O)(O)O

ion formed	atom	deprotonation enthalpy (kcal/mol)
C#CCCC(=O)OP(=O)([O-])O	O	318.3
[C-]#CCCC(=O)OP(=O)(O)O	C	370.5

## COC(=O)C1CCC(=O)C(C2CC2)C1

ion formed	atom	deprotonation enthalpy (kcal/mol)
COC(=O)C1CCC(=O)[C-](C2CC2)C1	C	360.9
COC(=O)C1C[CH-]C(=O)C(C2CC2)C1	C	361.7
COC(=O)[C-]1CCC(=O)C(C2CC2)C1	C	364.1